Calculated bond dissociation enthalpy by substituent (isolated molecules, 298.15 K, ±1.8 kJ/mol):

substituent: molecule, product, bond dissociation enthalpy (kJ/mol)
- nitro: CC#CC[N+](=O)[O-], CC#C[CH][N+](=O)[O-] + [H], 360.1
- isopropyl: CC#CCC(C)C, CC#C[CH]C(C)C + [H], 374.0
- vinyl: C=CCC#CC, C=C[CH]C#CC + [H], 328.2
- methylsulfonyl: CC#CCS(C)(=O)=O, CC#C[CH]S(C)(=O)=O + [H], 378.5
- cyclopropyl: CC#CCC1CC1, CC#C[CH]C1CC1 + [H], 360.2